**Acidities, computed (isolated molecules, 298.15 K, ±0.5 kcal/mol)**

CC(=O)c1ccco1

{"ion_formed": "[CH2-]C(=O)c1ccco1", "atom": "C", "deprotonation_enthalpy_kcal_per_mol": 362.7}

CC(C)c1ccc(N)o1

{"ion_formed": "CC(C)c1ccc([NH-])o1", "atom": "N", "deprotonation_enthalpy_kcal_per_mol": 364.4}

CC(C)c1ccc(S)o1

{"ion_formed": "CC(C)c1ccc([S-])o1", "atom": "S", "deprotonation_enthalpy_kcal_per_mol": 337.6}